Electron affinities of radicals, computed (isolated molecules, 298.15 K, ±0.6 kcal/mol)

{"radical": "CN(C)c1ccc(C[NH])s1", "anion": "CN(C)c1ccc(C[NH-])s1", "electron_affinity_kcal_per_mol": 25.0}
{"radical": "C=CCC1NC(=O)[C]1c1ccco1", "anion": "C=CCC1NC(=O)[C-]1c1ccco1", "electron_affinity_kcal_per_mol": 42.7}
{"radical": "CC(=O)[CH]C(C)Cc1ccccc1", "anion": "CC(=O)[CH-]C(C)Cc1ccccc1", "electron_affinity_kcal_per_mol": 44.6}
{"radical": "[CH2]C(=O)CC(C)Cc1ccccc1", "anion": "[CH2-]C(=O)CC(C)Cc1ccccc1", "electron_affinity_kcal_per_mol": 47.7}
{"radical": "C=CCC1[N]C(=O)C1c1ccco1", "anion": "C=CCC1[N-]C(=O)C1c1ccco1", "electron_affinity_kcal_per_mol": 73.0}